# Calculated tautomers (gas phase, 298.15 K, from a machine-learned potential, ±0.4 kcal/mol)

tautomer A: tautomer B | ΔH (A to B) (kcal/mol) | ΔG (A to B) (kcal/mol)
Nc1ccnc(S)n1: N=c1cc[nH]c(S)n1 | 18.4 | 17.8
Nc1ccnc(S)n1: N=c1ccnc(S)[nH]1 | 14.0 | 13.9
Nc1ccnc(S)n1: Nc1ccnc(=S)[nH]1 | 11.5 | 11.5
Nc1ccnc(S)n1: N=c1cc[nH]c(=S)[nH]1 | 4.7 | 5.0